Geometry, calculated (isolated molecules, Å, at the energy minimum)

CS[C@H](CCc1cnncn1)c1cncnn1, C10H12N6S

Rotational constants (GHz): 0.648, 0.290, 0.242

29
CS[C@H](CCc1cnncn1)c1cncnn1 C10H12N6S
C -0.8557 0.3770 -0.3857
H 0.0505 2.3037 -0.4427
H 2.1827 2.9628 1.8834
H -2.8230 0.9680 -3.5185
H -0.0796 -4.6012 -1.5777
S -2.3771 0.9365 -1.2180
H 0.2487 -0.7694 4.0678
N 1.5338 2.1721 3.6529
C -1.9109 0.7952 -2.9526
H -1.5322 -0.1990 -3.1777
N -1.1079 -3.3533 -0.2773
H 2.4058 1.5772 -0.1659
H -1.9654 -1.8368 0.8214
C 0.3403 1.2773 -0.6729
C -0.6211 -1.0715 -0.6977
C 1.3973 0.9599 1.5952
N 0.9907 1.1209 4.2710
N 0.3956 -2.6642 -1.9979
C -0.2577 -3.5734 -1.2964
N 0.2114 -1.3737 -1.6815
C -1.2881 -2.0838 0.0128
N 0.8518 -0.0826 2.2112
C 1.6025 0.8958 0.1157
C 1.7342 2.0940 2.3463
H -1.1285 0.4485 0.6685
C 0.6829 0.0630 3.5317
H -1.1739 1.5434 -3.2308
H 0.5839 1.2277 -1.7325
H 1.9089 -0.1139 -0.1521

CC(=O)N[C@H](C[C@](CCl)(CBr)c1cnccn1)c1nscc1Cl, C14H15BrCl2N4OS

Rotational constants (GHz): 0.209, 0.182, 0.121

38
CC(=O)N[C@H](C[C@](CCl)(CBr)c1cnccn1)c1nscc1Cl C14H15BrCl2N4OS
H 2.3265 -2.5607 0.4331
H 2.3525 -0.0701 -0.8985
H -2.0980 -2.4408 3.9455
C -0.4955 1.2823 0.5112
Br 0.8629 -1.1703 -3.3008
N -1.6269 1.2152 -0.1595
H 0.5839 2.7395 -3.8926
C -1.5417 -2.2210 3.0442
C -0.1605 -1.3616 -1.6467
C 1.5430 -0.1104 -0.1665
C -0.6490 1.3962 1.9209
H -2.0934 -1.7730 -0.1062
Cl 0.6691 1.5227 3.0123
H -0.6929 -2.2982 -1.7745
C 0.7178 -1.3972 -0.4004
H 2.0011 -0.2236 0.8159
O 0.2843 3.8488 -0.8256
H 2.4146 -2.3698 -1.3390
C 0.8365 1.2564 -0.2019
C -1.9662 1.4060 2.2843
C -0.1633 -2.0510 3.0769
C 0.1766 3.4635 -3.1897
H -0.8550 -0.5262 -1.6341
H -0.8956 3.5518 -3.3576
Cl 1.0030 -4.1262 -0.7018
N 0.5366 -1.7853 1.9782
S -2.9013 1.2822 0.8767
N -2.2319 -2.1269 1.9094
H 1.4760 1.9537 0.3435
N 0.7181 1.7605 -1.5494
C 0.3969 3.0661 -1.7534
H 0.3877 -2.1294 4.0048
H 0.7513 1.1268 -2.3295
C -1.5269 -1.8580 0.8103
H 0.6271 4.4373 -3.3579
H -2.3808 1.4921 3.2744
C -0.1430 -1.6799 0.8332
C 1.7565 -2.5218 -0.4893